Calculated conformers (isolated molecules, atoms numbered as in the SMILES, hydrogens last, machine-learned potential, ±0.004 eV):

**COC(=O)[C@H](NNCO)Sc1ccnc2nnccc12**

conformer	shape	ΔE (eV)
1	C1-O2-C3-O4 -1°; O2-C3-C5-N6 32°; C3-C5-N6-N7 175°; C5-N6-N7-C8 -169°; N6-N7-C8-O9 -59°	0.000
2	C1-O2-C3-O4 3°; O2-C3-C5-N6 -155°; C3-C5-N6-N7 -171°; C5-N6-N7-C8 -87°; N6-N7-C8-O9 67°	0.052
3	C1-O2-C3-O4 0°; O2-C3-C5-N6 45°; C3-C5-N6-N7 -175°; C5-N6-N7-C8 -84°; N6-N7-C8-O9 67°	0.078
4	C1-O2-C3-O4 5°; O2-C3-C5-N6 -163°; C3-C5-N6-N7 -92°; C5-N6-N7-C8 85°; N6-N7-C8-O9 46°; hydrogen bond O9-H···O4 2.07 Å	0.173
5	C1-O2-C3-O4 0°; O2-C3-C5-N6 166°; C3-C5-N6-N7 -55°; C5-N6-N7-C8 -144°; N6-N7-C8-O9 78°	0.189

**COC(=O)/C(NO)=C(/N)c1nnns1**

conformer	shape	ΔE (eV)
1	C1-O2-C3-O4 1°; O2-C3-C5-N6 6°; C3-C5-N6-O7 81°; C5-N6-O7-H19 119°; C5-C8-N9-H20 -16°	0.000
2	C1-O2-C3-O4 -1°; O2-C3-C5-N6 172°; C3-C5-N6-O7 -91°; C5-N6-O7-H19 -121°; C5-C8-N9-H20 163°; hydrogen bond N6-H···O4 2.20 Å	0.132
3	C1-O2-C3-O4 1°; O2-C3-C5-N6 -173°; C3-C5-N6-O7 -117°; C5-N6-O7-H19 -155°; C5-C8-N9-H20 -169°; hydrogen bond N6-H···O4 2.07 Å; hydrogen bond N9-H···O7 2.10 Å	0.156